## Calculated conformers (gas phase, atoms numbered as in the SMILES, hydrogens last, from a machine-learned potential, ±0.1 kcal/mol)

### C[S@](=O)[C@H](CO)Cc1ccncc1

| conformer | shape | energy above the lowest (kcal/mol) |
| --- | --- | --- |
| 1 | C1-S2-C4-C5 75°; S2-C4-C5-O6 70°; C4-C5-O6-H20 -59°; S2-C4-C7-C8 -52°; C4-C7-C8-C9 -52°; hydrogen bond O6-H···O3 1.91 Å | 0.00 |
| 2 | C1-S2-C4-C5 -90°; S2-C4-C5-O6 66°; C4-C5-O6-H20 -174°; S2-C4-C7-C8 70°; C4-C7-C8-C9 -85° | 0.56 |
| 3 | C1-S2-C4-C5 72°; S2-C4-C5-O6 -83°; C4-C5-O6-H20 170°; S2-C4-C7-C8 -163°; C4-C7-C8-C9 -94° | 0.58 |
| 4 | C1-S2-C4-C5 43°; S2-C4-C5-O6 54°; C4-C5-O6-H20 -21°; S2-C4-C7-C8 62°; C4-C7-C8-C9 -98°; hydrogen bond O6-H···O3 1.91 Å | 1.09 |
| 5 | C1-S2-C4-C5 -74°; S2-C4-C5-O6 79°; C4-C5-O6-H20 75°; S2-C4-C7-C8 -166°; C4-C7-C8-C9 72° | 1.56 |

### C[S@](=O)[C@@H](CO)Cc1ccncc1

| conformer | shape | energy above the lowest (kcal/mol) |
| --- | --- | --- |
| 1 | C1-S2-C4-C5 76°; S2-C4-C5-O6 71°; C4-C5-O6-H20 -61°; S2-C4-C7-C8 176°; C4-C7-C8-C9 -88°; hydrogen bond O6-H···O3 1.94 Å | 0.00 |
| 2 | C1-S2-C4-C5 139°; S2-C4-C5-O6 -73°; C4-C5-O6-H20 64°; S2-C4-C7-C8 63°; C4-C7-C8-C9 -102°; hydrogen bond O6-H···O3 1.91 Å | 0.35 |
| 3 | C1-S2-C4-C5 77°; S2-C4-C5-O6 72°; C4-C5-O6-H20 -62°; S2-C4-C7-C8 70°; C4-C7-C8-C9 75°; hydrogen bond O6-H···O3 1.95 Å | 1.02 |
| 4 | C1-S2-C4-C5 152°; S2-C4-C5-O6 -75°; C4-C5-O6-H20 59°; S2-C4-C7-C8 171°; C4-C7-C8-C9 -68°; hydrogen bond O6-H···O3 1.94 Å | 1.36 |
| 5 | C1-S2-C4-C5 140°; S2-C4-C5-O6 56°; C4-C5-O6-H20 -84°; S2-C4-C7-C8 174°; C4-C7-C8-C9 -80° | 1.98 |

### N#CCC=C=CCS

| conformer | shape | energy above the lowest (kcal/mol) |
| --- | --- | --- |
| 1 | C2-C3-C4-C5 -10°; C5-C6-C7-S8 -115°; C6-C7-S8-H15 56° | 0.00 |
| 2 | C2-C3-C4-C5 -120°; C5-C6-C7-S8 118°; C6-C7-S8-H15 -61° | 1.40 |
| 3 | C2-C3-C4-C5 -119°; C5-C6-C7-S8 -119°; C6-C7-S8-H15 62° | 1.41 |
| 4 | C2-C3-C4-C5 -123°; C5-C6-C7-S8 111°; C6-C7-S8-H15 166° | 2.52 |

### CCOc1nnc(OC(F)(F)F)nc1NC(C)=O

| conformer | shape | energy above the lowest (kcal/mol) |
| --- | --- | --- |
| 1 | C1-C2-O3-C4 -180°; C2-O3-C4-N5 0°; N6-C7-O8-C9 -1°; C7-O8-C9-F10 -179°; N13-C14-N15-C16 0° | 0.00 |
| 2 | C1-C2-O3-C4 -179°; C2-O3-C4-N5 0°; N6-C7-O8-C9 175°; C7-O8-C9-F10 -59°; N13-C14-N15-C16 0° | 0.23 |
| 3 | C1-C2-O3-C4 -79°; C2-O3-C4-N5 -2°; N6-C7-O8-C9 0°; C7-O8-C9-F10 -62°; N13-C14-N15-C16 0° | 0.43 |
| 4 | C1-C2-O3-C4 -79°; C2-O3-C4-N5 -1°; N6-C7-O8-C9 -179°; C7-O8-C9-F10 -62°; N13-C14-N15-C16 0° | 0.64 |

### CC(C)CC(=O)O[C@H](C)Cc1ccccc1

| conformer | shape | energy above the lowest (kcal/mol) |
| --- | --- | --- |
| 1 | C1-C2-C4-C5 178°; C2-C4-C5-O6 -118°; C4-C5-O7-C8 -175°; C5-O7-C8-C9 -88°; O7-C8-C10-C11 -60° | 0.00 |
| 2 | C1-C2-C4-C5 175°; C2-C4-C5-O6 -60°; C4-C5-O7-C8 -175°; C5-O7-C8-C9 -88°; O7-C8-C10-C11 -59° | 0.41 |
| 3 | C1-C2-C4-C5 67°; C2-C4-C5-O6 23°; C4-C5-O7-C8 -176°; C5-O7-C8-C9 -157°; O7-C8-C10-C11 -172° | 0.91 |
| 4 | C1-C2-C4-C5 171°; C2-C4-C5-O6 -22°; C4-C5-O7-C8 177°; C5-O7-C8-C9 -82°; O7-C8-C10-C11 -174° | 1.52 |
| 5 | C1-C2-C4-C5 -172°; C2-C4-C5-O6 -104°; C4-C5-O7-C8 178°; C5-O7-C8-C9 -153°; O7-C8-C10-C11 61° | 1.59 |

### C[C@H]1CC[C@@H](C(N)=O)[C@H](C(=O)O)C1

| conformer | shape | energy above the lowest (kcal/mol) |
| --- | --- | --- |
| 1 | C4-C5-C6-N7 -135°; C5-C6-N7-H23 -23°; C5-C9-C10-O11 -24°; C9-C10-O12-H26 177°; C1 on C2 axial; C6 on C5 equatorial; C10 on C9 equatorial | 0.00 |
| 2 | C4-C5-C6-N7 -81°; C5-C6-N7-H23 179°; C5-C9-C10-O11 -102°; C9-C10-O12-H26 -8°; C1 on C2 axial; C6 on C5 equatorial; C10 on C9 equatorial; hydrogen bond O12-H···O8 1.84 Å | 1.83 |
| 3 | C4-C5-C6-N7 110°; C5-C6-N7-H23 176°; C5-C9-C10-O11 111°; C9-C10-O12-H26 178°; C1 on C2 axial; C6 on C5 equatorial; C10 on C9 equatorial; hydrogen bond N7-H···O11 2.18 Å | 2.60 |
| 4 | C4-C5-C6-N7 -134°; C5-C6-N7-H23 -170°; C5-C9-C10-O11 -28°; C9-C10-O12-H26 -5°; C1 on C2 axial; C6 on C5 equatorial; C10 on C9 equatorial | 4.19 |
| 5 | C4-C5-C6-N7 -6°; C5-C6-N7-H23 2°; C5-C9-C10-O11 -125°; C9-C10-O12-H26 1°; hydrogen bond O12-H···O8 1.68 Å | 4.41 |